Calculated positions (Å) and forces (eV/Å, ±0.009), distorted molecules. Atoms in the order of the SMILES, hydrogens last

c1ccc([C@H]2COOO2)cc1

Energy above the relaxed shape: 0.49 eV

19
positions, forces
C -2.17 -1.21 1.35 -0.15 2.82 0.09
C -1.26 -1.85 0.60 1.97 -2.95 -1.34
C -0.25 -1.22 -0.12 -1.19 3.49 1.02
C -0.21 0.21 -0.07 0.39 -1.37 -0.51
C 0.86 0.98 -0.84 -1.88 0.26 0.24
C 2.24 0.73 -0.39 3.24 -2.09 1.94
O 2.87 0.00 -1.48 -0.31 0.54 0.70
O 2.25 0.68 -2.56 -0.39 -0.04 -0.40
O 0.85 0.52 -2.18 0.05 -0.02 -0.72
C -1.17 0.89 0.67 1.14 1.06 -0.70
C -2.10 0.21 1.37 -1.99 -1.24 1.17
H -2.94 -1.73 1.85 -0.76 -0.45 0.62
H -1.22 -2.96 0.51 -0.48 0.79 0.31
H 0.45 -1.71 -0.70 1.07 -1.11 -0.90
H 0.66 2.05 -0.80 -0.13 -0.05 -0.04
H 2.85 1.62 -0.16 -0.50 -0.22 -0.20
H 2.34 -0.02 0.49 -0.35 1.25 -1.19
H -1.15 1.98 0.68 -0.06 -0.28 0.03
H -2.86 0.79 1.91 0.34 -0.38 -0.11

Bond to hydrogen, length, relaxed length, force on H away from its neighbour:
C1–H12 1.06 1.08 1.07
C2–H13 1.11 1.08 -0.83
C3–H14 1.03 1.08 1.76
C5–H15 1.09 1.10 -0.03
C6–H16 1.10 1.09 -0.50
C6–H17 1.16 1.08 -1.74
C10–H18 1.09 1.08 -0.28
C11–H19 1.10 1.08 -0.49

CS[C@H](C=O)/C=C\c1ccc(C#N)cc1

Energy above the relaxed shape: 8.52 eV

26
positions, forces
C -3.59 0.78 -1.44 -3.89 -1.61 5.13
S -2.34 -0.27 -1.69 4.38 -1.72 -3.99
C -1.77 -0.86 -0.19 2.77 -3.19 5.27
C -2.81 -2.02 0.25 -0.23 3.03 1.08
O -3.76 -1.75 0.98 0.96 -0.71 -0.89
C -1.36 0.19 1.04 -12.91 -9.38 -6.40
C -0.38 0.82 1.13 9.10 7.58 4.52
C 0.89 0.60 0.69 7.34 1.20 2.43
C 1.32 0.53 -0.60 -10.65 -1.93 -3.33
C 2.44 0.19 -1.00 11.88 -1.82 -6.03
C 3.60 0.26 -0.21 -0.47 -0.98 -2.00
C 4.90 -0.11 -0.53 9.22 -1.74 -4.70
N 6.08 -0.35 -0.95 -7.86 1.47 3.01
C 3.44 0.51 1.04 -3.20 1.39 9.54
C 2.07 0.68 1.63 -2.61 0.43 -0.88
H -3.30 1.63 -0.74 -1.15 -0.87 -1.26
H -4.13 0.91 -2.34 -0.19 0.95 -1.15
H -4.39 -0.15 -0.92 1.39 3.54 -0.58
H -0.76 -1.51 -0.16 -2.03 1.56 -1.46
H -2.65 -3.00 -0.20 -0.02 -0.25 -0.19
H -2.25 0.48 1.43 -2.63 0.81 2.08
H -0.45 1.51 1.98 0.45 0.41 -0.17
H 0.49 0.14 -1.46 1.52 2.03 2.26
H 2.96 -0.03 -2.04 -2.81 0.33 1.30
H 4.25 0.47 1.81 -0.56 0.22 -0.98
H 1.64 0.92 2.75 2.18 -0.75 -2.61

Bond to hydrogen, length, relaxed length, force on H away from its neighbour:
C1–H16 1.14 1.09 -1.72
C1–H17 1.06 1.09 1.19
C1–H18 1.33 1.08 -3.53
C3–H19 1.20 1.09 -2.59
C4–H20 1.09 1.10 0.30
C6–H21 1.01 1.08 3.34
C7–H22 1.10 1.09 0.10
C9–H23 1.26 1.08 -3.18
C10–H24 1.18 1.08 -2.44
C14–H25 1.12 1.09 -1.09
C15–H26 1.22 1.08 -3.30

O=C(CCC(=O)[N+](=O)[O-])c1ccccc1

Energy above the relaxed shape: 4.07 eV

24
positions, forces
O 0.51 0.09 -1.51 0.98 2.33 -2.83
C 0.30 0.06 -0.32 1.49 3.96 -3.29
C 0.45 1.32 0.51 -0.18 -0.40 0.44
C 0.91 2.47 -0.36 0.01 -0.12 -0.10
C -0.14 2.79 -1.38 -0.08 -0.01 -0.07
O -1.31 2.63 -1.31 0.05 0.01 0.01
N 0.41 3.48 -2.66 -0.01 0.01 -0.02
O 1.54 3.94 -2.57 0.00 -0.01 0.01
O -0.32 3.53 -3.62 0.01 -0.01 0.03
C -0.02 -1.19 -0.05 -2.62 0.45 15.45
C -0.22 -2.36 -0.41 0.01 -4.83 -6.16
C -0.60 -3.56 0.18 -0.48 -0.66 1.84
C -0.85 -3.61 1.55 0.09 -0.79 -1.56
C -0.74 -2.46 2.32 0.52 2.09 -0.29
C -0.36 -1.26 1.73 0.28 -0.73 -2.43
H -0.51 1.54 0.99 0.03 -0.01 -0.01
H 1.17 1.14 1.31 -0.02 0.00 0.00
H 1.84 2.25 -0.87 0.01 0.00 -0.01
H 1.07 3.37 0.23 -0.02 -0.05 0.03
H -0.02 -2.30 -1.47 -0.13 -1.40 -1.01
H -0.69 -4.45 -0.42 0.04 0.13 -0.05
H -1.14 -4.54 2.01 0.00 -0.03 -0.04
H -0.94 -2.50 3.38 -0.01 0.01 0.07
H -0.27 -0.37 2.34 0.02 0.08 -0.03

Bond to hydrogen, length, relaxed length, force on H away from its neighbour:
C3–H16 1.10 1.10 -0.03
C3–H17 1.09 1.09 -0.01
C4–H18 1.08 1.08 0.01
C4–H19 1.09 1.09 -0.03
C11–H20 1.08 1.08 0.89
C12–H21 1.08 1.08 -0.08
C13–H22 1.08 1.08 0.01
C14–H23 1.08 1.08 0.07
C15–H24 1.08 1.08 0.05